Tautomeric equilibria (computed, gas phase, 298.15 K, ±0.5 kcal/mol)

tautomer A: tautomer B, ΔH (A to B) (kcal/mol), ΔG (A to B) (kcal/mol), B at equilibrium (%)
- C=C(O)OCS(=O)(=O)NCN: CC(=O)OCS(=O)(=O)NCN, -26.0, -26.8, >99
- c1ccc(-c2cc[nH]n2)cc1: c1ccc(-c2ccn[nH]2)cc1, 0.7, 0.5, 29